# Computed conformers (gas phase, atoms numbered as in the SMILES, hydrogens last, ±0.004 eV)

## NCCNc1c[nH]c(F)n1

| conformer | shape | ΔE (eV) |
| --- | --- | --- |
| 1 | H11-N1-C2-C3 -167°; N1-C2-C3-N4 59°; C2-C3-N4-C5 -174°; C3-N4-C5-C6 -18° | 0.000 |
| 2 | H11-N1-C2-C3 -67°; N1-C2-C3-N4 -63°; C2-C3-N4-C5 173°; C3-N4-C5-C6 -20° | 0.046 |
| 3 | H11-N1-C2-C3 -75°; N1-C2-C3-N4 -61°; C2-C3-N4-C5 -72°; C3-N4-C5-C6 146° | 0.046 |
| 4 | H11-N1-C2-C3 -76°; N1-C2-C3-N4 54°; C2-C3-N4-C5 63°; C3-N4-C5-C6 29° | 0.055 |
| 5 | H11-N1-C2-C3 51°; N1-C2-C3-N4 61°; C2-C3-N4-C5 177°; C3-N4-C5-C6 -20° | 0.073 |

## NCCNc1ccccc1NC(=O)n1cc2ccccc2n1

| conformer | shape | ΔE (eV) |
| --- | --- | --- |
| 1 | H23-N1-C2-C3 -58°; N1-C2-C3-N4 -60°; C2-C3-N4-C5 -69°; C3-N4-C5-C6 -18°; C9-C10-N11-C12 127°; hydrogen bond N4-H···O13 2.02 Å; hydrogen bond N11-H···N22 2.11 Å | 0.000 |
| 2 | H23-N1-C2-C3 98°; N1-C2-C3-N4 -52°; C2-C3-N4-C5 -176°; C3-N4-C5-C6 2°; C9-C10-N11-C12 -18°; hydrogen bond N11-H···N22 2.10 Å | 0.021 |
| 3 | H23-N1-C2-C3 -59°; N1-C2-C3-N4 63°; C2-C3-N4-C5 84°; C3-N4-C5-C6 -5°; C9-C10-N11-C12 130°; hydrogen bond N4-H···O13 1.92 Å; hydrogen bond N11-H···N22 2.10 Å | 0.028 |
| 4 | H23-N1-C2-C3 53°; N1-C2-C3-N4 -62°; C2-C3-N4-C5 -81°; C3-N4-C5-C6 1°; C9-C10-N11-C12 -21°; hydrogen bond N11-H···N22 2.09 Å | 0.061 |
| 5 | H23-N1-C2-C3 58°; N1-C2-C3-N4 -180°; C2-C3-N4-C5 179°; C3-N4-C5-C6 4°; C9-C10-N11-C12 -22°; hydrogen bond N11-H···N22 2.10 Å | 0.074 |

## NCCNc1nc2ccccc2c(O)c1Cl

| conformer | shape | ΔE (eV) |
| --- | --- | --- |
| 1 | H17-N1-C2-C3 72°; N1-C2-C3-N4 56°; C2-C3-N4-C5 177°; C3-N4-C5-N6 -12°; C12-C13-O14-H28 180° | 0.000 |
| 2 | H17-N1-C2-C3 164°; N1-C2-C3-N4 -61°; C2-C3-N4-C5 -79°; C3-N4-C5-N6 -14°; C12-C13-O14-H28 -180° | 0.028 |
| 3 | H17-N1-C2-C3 174°; N1-C2-C3-N4 60°; C2-C3-N4-C5 85°; C3-N4-C5-N6 -6°; C12-C13-O14-H28 180° | 0.046 |
| 4 | H17-N1-C2-C3 71°; N1-C2-C3-N4 -176°; C2-C3-N4-C5 81°; C3-N4-C5-N6 0°; C12-C13-O14-H28 180° | 0.077 |
| 5 | H17-N1-C2-C3 -62°; N1-C2-C3-N4 178°; C2-C3-N4-C5 -76°; C3-N4-C5-N6 -9°; C12-C13-O14-H28 180° | 0.081 |

## NCCNc1nnc(NO)[nH]1

| conformer | shape | ΔE (eV) |
| --- | --- | --- |
| 1 | H12-N1-C2-C3 -168°; N1-C2-C3-N4 58°; C2-C3-N4-C5 -175°; C3-N4-C5-N6 -9°; N7-C8-N9-O10 -130° | 0.000 |
| 2 | H12-N1-C2-C3 -33°; N1-C2-C3-N4 -43°; C2-C3-N4-C5 -56°; C3-N4-C5-N6 -115°; N7-C8-N9-O10 -127°; hydrogen bond N11-H···N1 2.09 Å | 0.026 |
| 3 | H12-N1-C2-C3 -82°; N1-C2-C3-N4 52°; C2-C3-N4-C5 52°; C3-N4-C5-N6 -110°; N7-C8-N9-O10 -135° | 0.032 |
| 4 | H12-N1-C2-C3 -163°; N1-C2-C3-N4 -54°; C2-C3-N4-C5 105°; C3-N4-C5-N6 135°; N7-C8-N9-O10 -2°; hydrogen bond O10-H···N7 2.01 Å; hydrogen bond N11-H···N1 2.11 Å | 0.062 |
| 5 | H12-N1-C2-C3 -167°; N1-C2-C3-N4 59°; C2-C3-N4-C5 -172°; C3-N4-C5-N6 129°; N7-C8-N9-O10 -126° | 0.096 |

## NCCOC(=O)[C@H]1C[C@@H]1C(=O)Nc1cnc2ccccc2n1

| conformer | shape | ΔE (eV) |
| --- | --- | --- |
| 1 | H23-N1-C2-C3 -56°; N1-C2-C3-O4 62°; C2-C3-O4-C5 -179°; C3-O4-C5-O6 0°; O4-C5-C7-C8 147° | 0.000 |
| 2 | H23-N1-C2-C3 -49°; N1-C2-C3-O4 -62°; C2-C3-O4-C5 100°; C3-O4-C5-O6 0°; O4-C5-C7-C8 142° | 0.017 |
| 3 | H23-N1-C2-C3 -65°; N1-C2-C3-O4 112°; C2-C3-O4-C5 -71°; C3-O4-C5-O6 1°; O4-C5-C7-C8 -36°; hydrogen bond N1-H···O6 2.23 Å | 0.133 |
| 4 | H23-N1-C2-C3 161°; N1-C2-C3-O4 172°; C2-C3-O4-C5 81°; C3-O4-C5-O6 0°; O4-C5-C7-C8 151° | 0.211 |
| 5 | H23-N1-C2-C3 49°; N1-C2-C3-O4 62°; C2-C3-O4-C5 -101°; C3-O4-C5-O6 1°; O4-C5-C7-C8 -32° | 0.228 |

## NCCOC(=O)c1nnnn1/C=C/c1cc[nH]n1

| conformer | shape | ΔE (eV) |
| --- | --- | --- |
| 1 | H19-N1-C2-C3 175°; N1-C2-C3-O4 64°; C2-C3-O4-C5 -178°; C3-O4-C5-O6 -1°; O4-C5-C7-N8 1° | 0.000 |
| 2 | H19-N1-C2-C3 67°; N1-C2-C3-O4 -64°; C2-C3-O4-C5 177°; C3-O4-C5-O6 2°; O4-C5-C7-N8 3° | 0.019 |
| 3 | H19-N1-C2-C3 -59°; N1-C2-C3-O4 -60°; C2-C3-O4-C5 178°; C3-O4-C5-O6 1°; O4-C5-C7-N8 4° | 0.039 |
| 4 | H19-N1-C2-C3 178°; N1-C2-C3-O4 -64°; C2-C3-O4-C5 -89°; C3-O4-C5-O6 -4°; O4-C5-C7-N8 -9° | 0.040 |
| 5 | H19-N1-C2-C3 61°; N1-C2-C3-O4 -64°; C2-C3-O4-C5 -86°; C3-O4-C5-O6 -2°; O4-C5-C7-N8 -2° | 0.059 |